Calculated enthalpies of isomers (isolated molecules, 298.15 K, machine-learned potential, ±1 kJ/mol)

**C8H12O3S**

isomer: enthalpy above the lowest of these (kJ/mol)
C=C(CO/C=C/C(=O)OC)SC: 0.0
C=C(CO/C=C\C(=O)OC)SC: 17.7

**C10H12F3NSi**

C/N=C(\C[SiH3])c1ccc(C(F)(F)F)cc1: 0.0
C/N=C(/C[SiH3])c1ccc(C(F)(F)F)cc1: 8.2